Computed enthalpies of homolysis (gas phase, 298.15 K, ±0.6 kcal/mol)

C=CCc1ccc(-c2ccc(Cl)cc2)cc1:

| bond | radicals formed | enthalpy of homolysis (kcal/mol) |
| --- | --- | --- |
| C-C | vinyl radical, [CH]=C + [CH2]c1ccc(-c2ccc(Cl)cc2)cc1 | 87.6 |
| C-C | allyl radical, [CH2]C=C + Clc1ccc(-c2cc[c]cc2)cc1 | 88.7 |
| C-C | C=CCc1cc[c]cc1 + Clc1cc[c]cc1 | 119.0 |
| C-Cl | C=CCc1ccc(-c2cc[c]cc2)cc1 + chlorine atom, [Cl] | 97.2 |
| C-H | [CH]=CCc1ccc(-c2ccc(Cl)cc2)cc1 + hydrogen atom, [H] | 111.4 |
| C-H | C=[C]Cc1ccc(-c2ccc(Cl)cc2)cc1 + hydrogen atom, [H] | 107.8 |
| C-H | C=C[CH]c1ccc(-c2ccc(Cl)cc2)cc1 + hydrogen atom, [H] | 81.3 |
| C-H | C=CCc1[c]cc(-c2ccc(Cl)cc2)cc1 + hydrogen atom, [H] | 112.7 |
| C-H | C=CCc1c[c]c(-c2ccc(Cl)cc2)cc1 + hydrogen atom, [H] | 112.4 |
| C-H | C=CCc1ccc(-c2[c]cc(Cl)cc2)cc1 + hydrogen atom, [H] | 112.6 |
| C-H | C=CCc1ccc(-c2c[c]c(Cl)cc2)cc1 + hydrogen atom, [H] | 114.3 |

C=Cc1ccc(-c2ccc(N)cc2)cc1:

| bond | radicals formed | enthalpy of homolysis (kcal/mol) |
| --- | --- | --- |
| C-C | vinyl radical, [CH]=C + Nc1ccc(-c2cc[c]cc2)cc1 | 116.3 |
| C-C | C=Cc1cc[c]cc1 + Nc1cc[c]cc1 | 119.6 |
| C-N | C=Cc1ccc(-c2cc[c]cc2)cc1 + amino radical, [NH2] | 104.4 |
| C-H | [CH]=Cc1ccc(-c2ccc(N)cc2)cc1 + hydrogen atom, [H] | 110.9 |
| C-H | C=[C]c1ccc(-c2ccc(N)cc2)cc1 + hydrogen atom, [H] | 102.4 |
| C-H | C=Cc1[c]cc(-c2ccc(N)cc2)cc1 + hydrogen atom, [H] | 112.0 |
| C-H | C=Cc1c[c]c(-c2ccc(N)cc2)cc1 + hydrogen atom, [H] | 112.2 |
| C-H | C=Cc1ccc(-c2[c]cc(N)cc2)cc1 + hydrogen atom, [H] | 112.3 |
| C-H | C=Cc1ccc(-c2c[c]c(N)cc2)cc1 + hydrogen atom, [H] | 113.1 |
| N-H | C=Cc1ccc(-c2ccc([NH])cc2)cc1 + hydrogen atom, [H] | 89.6 |